**Acidities of CN(C)C=CB(O)O, computed (gas phase, 298.15 K, machine-learned potential, ±0.02 eV)**

ion formed	atom	deprotonation enthalpy (eV)
CN(C)C=CB([O-])O	O	15.691